Calculated conformers (isolated molecules, atoms numbered as in the SMILES, hydrogens last, from a machine-learned potential, ±0.004 eV)

**CC[C@]1(/C=N/O)CC[C@@H]2CC[C@@H]21**

| conformer | shape | relative energy (eV) |
| --- | --- | --- |
| 1 | C1-C2-C3-C4 -68°; C2-C3-C4-N5 127°; C4-N5-O6-H19 180° | 0.000 |
| 2 | C1-C2-C3-C4 67°; C2-C3-C4-N5 -119°; C4-N5-O6-H19 179° | 0.032 |
| 3 | C1-C2-C3-C4 -63°; C2-C3-C4-N5 -109°; C4-N5-O6-H19 180° | 0.050 |
| 4 | C1-C2-C3-C4 61°; C2-C3-C4-N5 116°; C4-N5-O6-H19 -180° | 0.061 |

**Clc1ncccc1[C@H]1CO1**

| conformer | shape | relative energy (eV) |
| --- | --- | --- |
| 1 | C6-C7-C8-C9 -70° | 0.000 |
| 2 | C6-C7-C8-C9 31° | 0.128 |

**CC(C)Nc1ccccc1/N=C/[C@]12CCCC[C@H]1CC2**

| conformer | shape | relative energy (eV) |
| --- | --- | --- |
| 1 | C1-C2-N4-C5 63°; C2-N4-C5-C6 26°; C9-C10-N11-C12 44°; N11-C12-C13-C14 124° | 0.000 |
| 2 | C1-C2-N4-C5 150°; C2-N4-C5-C6 19°; C9-C10-N11-C12 44°; N11-C12-C13-C14 125° | 0.018 |
| 3 | C1-C2-N4-C5 174°; C2-N4-C5-C6 -25°; C9-C10-N11-C12 42°; N11-C12-C13-C14 -121° | 0.028 |
| 4 | C1-C2-N4-C5 174°; C2-N4-C5-C6 -25°; C9-C10-N11-C12 39°; N11-C12-C13-C14 123° | 0.039 |
| 5 | C1-C2-N4-C5 75°; C2-N4-C5-C6 -87°; C9-C10-N11-C12 47°; N11-C12-C13-C14 -123° | 0.159 |

**CC(C)Nc1ccccc1/N=C/[C@]12CCCC[C@@H]1CC2**

| conformer | shape | relative energy (eV) |
| --- | --- | --- |
| 1 | C1-C2-N4-C5 62°; C2-N4-C5-C6 26°; C9-C10-N11-C12 43°; N11-C12-C13-C14 -20°; C12 on C13 axial; C20 on C13 equatorial; C19 on C18 equatorial | 0.000 |
| 2 | C1-C2-N4-C5 -62°; C2-N4-C5-C6 -26°; C9-C10-N11-C12 -44°; N11-C12-C13-C14 -17°; C12 on C13 axial; C20 on C13 equatorial; C19 on C18 equatorial | 0.013 |
| 3 | C1-C2-N4-C5 150°; C2-N4-C5-C6 18°; C9-C10-N11-C12 43°; N11-C12-C13-C14 -20°; C12 on C13 axial; C20 on C13 equatorial; C19 on C18 equatorial | 0.017 |
| 4 | C1-C2-N4-C5 -63°; C2-N4-C5-C6 -28°; C9-C10-N11-C12 -42°; N11-C12-C13-C14 136°; C12 on C13 axial; C20 on C13 equatorial; C19 on C18 equatorial | 0.035 |
| 5 | C1-C2-N4-C5 149°; C2-N4-C5-C6 19°; C9-C10-N11-C12 44°; N11-C12-C13-C14 -139°; C12 on C13 axial; C20 on C13 equatorial; C19 on C18 equatorial | 0.064 |

**CC(C)Nc1ccccc1/N=C\[C@]12CCCC[C@H]1CC2**

| conformer | shape | relative energy (eV) |
| --- | --- | --- |
| 1 | C1-C2-N4-C5 63°; C2-N4-C5-C6 25°; C9-C10-N11-C12 71°; N11-C12-C13-C14 -102°; C12 on C13 axial; C20 on C13 axial; C19 on C18 axial | 0.000 |
| 2 | C1-C2-N4-C5 153°; C2-N4-C5-C6 15°; C9-C10-N11-C12 84°; N11-C12-C13-C14 104°; C12 on C13 axial; C20 on C13 axial; C19 on C18 axial | 0.028 |
| 3 | C1-C2-N4-C5 -62°; C2-N4-C5-C6 -26°; C9-C10-N11-C12 -64°; N11-C12-C13-C14 -49° | 0.111 |

**CC(C)Nc1ccccc1/N=C\[C@]12CCCC[C@@H]1CC2**

| conformer | shape | relative energy (eV) |
| --- | --- | --- |
| 1 | C1-C2-N4-C5 174°; C2-N4-C5-C6 -26°; C9-C10-N11-C12 -63°; N11-C12-C13-C14 -44°; C12 on C13 axial; C20 on C13 equatorial; C19 on C18 equatorial | 0.000 |
| 2 | C1-C2-N4-C5 -86°; C2-N4-C5-C6 16°; C9-C10-N11-C12 78°; N11-C12-C13-C14 -88°; C12 on C13 axial; C20 on C13 equatorial; C19 on C18 equatorial | 0.066 |
| 3 | C1-C2-N4-C5 -63°; C2-N4-C5-C6 -24°; C9-C10-N11-C12 110°; N11-C12-C13-C14 -32°; C12 on C13 axial; C20 on C13 equatorial; C19 on C18 equatorial | 0.122 |